Computed electron affinities of radicals (isolated molecules, 298.15 K, from a machine-learned potential, ±0.02 eV)

radical: anion; electron affinity (eV)
- [CH2]S(=O)(=O)CO[N+](=O)[O-]: [CH2-]S(=O)(=O)CO[N+](=O)[O-]; 2.792
- [O]B(O)CO[N+](=O)[O-]: O=[N+]([O-])OCB([O-])O; 3.704
- [O]CCO[N+](=O)[O-]: O=[N+]([O-])OCC[O-]; 2.509